Calculated bonds broken and formed (isolated molecules, 298.15 K, bond dissociation enthalpies in kJ/mol, ±3 kJ/mol)

O=CN1CCC(Cc2ccccc2)CC1=O + Cl (hydrogen chloride) → O=CCl + O=C1CC(Cc2ccccc2)CCN1: ΔH 49.9 kJ/mol
  broken: C-N in O=CN1CCC(Cc2ccccc2)CC1=O 416.1, Cl-H in Cl (hydrogen chloride) 431.1
  formed: C-Cl in O=CCl 347.1, N-H in O=C1CC(Cc2ccccc2)CCN1 450.2

CC(C)c1ccncc1C(C)C + OO (hydrogen peroxide) → CC(C)O (2-propanol) + CC(C)c1ccncc1O: ΔH -238.0 kJ/mol
  broken: C-C in CC(C)c1ccncc1C(C)C 414.4, O-O in OO (hydrogen peroxide) 209.5
  formed: C-O in CC(C)O (2-propanol) 398.9, C-O in CC(C)c1ccncc1O 463.0